**Weakest bonds of unstable molecules, computed (isolated molecules, 298.15 K, ±0.5 kcal/mol)**

molecule,weakest bond,bond dissociation enthalpy (kcal/mol)
CCCCCO[N+](=O)[O-],N-O,41.8
CN(CC(C)(C)C)[N+](=O)[O-],N-N,46.5
O=CC1CCCC(OO)C1,O-O,47.6
O=[N+]([O-])OCC1CO1,N-O,40.8
O=[N+]([O-])CO[N+](=O)[O-],N-O,38.1